## Geometry, calculated (gas phase, Å, at the energy minimum)

### CC(C)(C)[C@H](O)C(=O)OCF, C7H13FO3

Rotational constants (GHz): 1.752, 0.744, 0.642

24
CC(C)(C)[C@H](O)C(=O)OCF
H -2.07 1.07 -0.98
O 1.38 -1.66 -0.18
C 0.62 -0.95 -1.05
H 0.75 2.70 0.90
H -2.50 0.89 0.72
O 0.37 1.22 -1.95
C 1.31 -3.05 -0.33
O 0.00 -1.43 -1.96
C -0.03 0.22 1.68
C 0.63 0.53 -0.75
C -0.37 0.92 0.37
H 2.20 -3.45 0.15
H -1.93 -0.50 -0.19
C -0.25 2.43 0.56
H 1.23 -3.33 -1.38
H 1.63 0.81 -0.41
C -1.80 0.57 -0.05
H -0.20 -0.85 1.63
H 1.01 0.39 1.96
H -0.96 2.76 1.32
H -0.12 0.62 -2.51
H -0.65 0.63 2.48
F 0.21 -3.52 0.32
H -0.46 2.96 -0.36

### C[Si](C)(C)[C@H](O)[C@H](O)CB(O)O, C6H17BO4Si

Rotational constants (GHz): 1.300, 0.436, 0.393

29
C[Si](C)(C)[C@H](O)[C@H](O)CB(O)O
H 0.73 -0.24 2.43
O 1.53 -2.97 -2.13
H 1.04 1.70 -0.41
H -1.62 -1.48 0.72
C 0.17 1.07 -0.66
H -0.90 -0.38 -2.33
H 1.36 0.14 -2.15
H 0.91 -1.41 0.44
C -2.12 -0.51 0.81
H -2.36 2.55 2.00
O -0.34 -0.98 -1.83
H 2.35 -0.48 0.07
C 0.73 -0.19 -1.31
H -2.77 -0.40 -0.06
H -0.39 0.79 3.32
H -2.74 -0.53 1.70
H -2.57 2.63 0.26
O -0.57 1.70 -1.73
H 0.70 -2.51 -2.34
H 3.57 -3.65 -1.12
B 2.15 -2.35 -1.09
C 0.21 0.71 2.41
C 1.55 -1.07 -0.38
O 3.33 -2.86 -0.63
H -1.15 3.37 1.02
C -1.82 2.51 1.05
H 0.96 1.50 2.44
H -1.07 2.43 -1.37
Si -0.89 0.89 0.91

### C=C(CO/C=C/CO)Oc1ccccc1, C12H14O3

Rotational constants (GHz): 1.970, 0.192, 0.192

29
C=C(CO/C=C/CO)Oc1ccccc1
C 2.35 -2.45 -0.41
C 4.35 -0.52 -0.48
H 5.68 -2.15 -0.94
H 1.55 -3.18 -0.37
H -5.33 2.54 0.96
H -1.90 2.79 1.58
H 1.26 -0.63 -2.52
O -1.09 1.37 0.43
C 0.31 -0.26 -2.16
O -5.17 1.45 2.63
C 3.05 -0.15 -0.20
C -4.53 2.25 1.64
C 2.06 -1.12 -0.17
C -1.33 0.20 -0.34
H 3.89 -3.86 -0.86
H 5.13 0.22 -0.51
H -1.78 -0.56 0.30
H -4.12 3.17 2.09
C -0.02 -0.28 -0.87
C 3.66 -2.82 -0.68
C -3.45 1.52 0.92
H -3.74 0.64 0.36
H 2.78 0.89 -0.01
H -2.00 0.42 -1.17
C 4.66 -1.86 -0.72
H -0.39 0.14 -2.87
O 0.76 -0.75 0.15
H -4.48 1.08 3.19
C -2.18 1.92 1.01

### CC(=O)NCN(C)/C=C\C=O, C7H12N2O2

Rotational constants (GHz): 1.640, 0.773, 0.567

23
CC(=O)NCN(C)/C=C\C=O
O 1.94 -0.21 1.71
C 2.31 1.62 0.19
H 3.60 0.91 1.73
C -1.56 -1.56 0.21
C 1.22 1.70 -0.65
N -0.54 -0.80 0.67
H -0.99 0.22 -2.14
H -0.43 -3.32 0.82
C -0.88 1.22 -1.74
H 3.14 2.25 -0.10
C 2.61 0.72 1.28
H -2.20 -3.46 0.89
H -1.39 -3.49 -0.67
C -1.37 -3.05 0.33
C -0.58 0.63 0.64
H 0.32 -1.20 1.04
H -0.45 1.87 -2.50
H -1.63 0.93 0.69
N -0.02 1.22 -0.57
O -2.57 -1.08 -0.28
H -1.87 1.59 -1.47
H -0.03 1.02 1.49
H 1.38 2.28 -1.55

### Nc1ccoc1N[C@H](O)[C@H]1CS[C@@H]2C[C@@H]3CC[C@H]3C[C@H]2C1, C16H24N2O2S

Rotational constants (GHz): 0.863, 0.107, 0.101

45
Nc1ccoc1N[C@H](O)[C@H]1CS[C@@H]2C[C@@H]3CC[C@H]3C[C@H]2C1
C -0.88 1.55 0.14
C 0.10 0.56 6.42
H 1.08 2.37 7.14
H 0.58 -3.99 -4.88
C 0.19 0.53 2.17
H -0.81 -2.75 -3.25
C 0.81 -1.95 -2.14
C 0.29 2.28 5.03
H 0.80 -1.45 0.48
O -0.44 0.17 5.25
H 0.99 -2.83 -1.51
H 0.21 3.64 3.56
H 0.83 -0.48 -4.37
C -0.21 -1.94 -5.52
H 0.32 0.85 -2.39
H 0.55 -0.42 2.59
H 1.37 0.03 -0.27
H 1.68 1.57 2.83
H -1.54 2.14 0.77
S -1.80 1.23 -1.38
H 0.07 -0.16 7.22
O 1.28 1.39 1.98
N -0.78 1.15 3.08
C 0.47 -0.56 -0.07
H -1.32 0.80 -4.18
C -0.11 -1.02 -4.28
N 0.67 3.50 4.45
H 1.78 -1.46 -2.30
H -0.00 2.16 -0.09
C 0.16 -2.27 -3.45
H -1.69 0.71 3.01
H -2.09 -0.65 -3.52
C 0.72 -2.92 -4.74
C 0.58 1.82 6.35
C -1.13 -0.12 -3.63
H 0.13 -1.56 -6.48
C -0.15 -1.00 -1.39
H 0.51 4.29 5.06
C -0.34 1.26 4.40
C -0.56 0.22 -2.25
H 1.76 -2.66 -4.90
H -1.21 -2.36 -5.62
C -0.46 0.26 0.82
H -1.06 -1.56 -1.18
H -1.36 -0.34 1.01

### CC/C=C\C=N\C=O, C6H9NO

Rotational constants (GHz): 4.919, 0.820, 0.745

17
CC/C=C\C=N\C=O
C 1.21 -2.06 2.75
O 0.15 -2.61 2.94
H -0.02 2.38 -0.59
C 0.62 0.91 0.74
C -1.13 0.56 -1.09
N 1.37 -0.75 2.26
C -0.14 1.34 -0.28
H -1.51 0.03 -3.15
H 2.16 -2.53 3.01
H -0.68 1.57 -2.95
H 1.31 1.59 1.22
H -0.07 -1.17 0.85
C -0.76 0.56 -2.57
H -2.11 1.02 -0.96
H 0.20 0.07 -2.73
C 0.60 -0.43 1.28
H -1.21 -0.47 -0.72